Calculated positions (Å), relaxed molecules. Atoms in the order of the SMILES, hydrogens last

CC(=O)O[C@H](O)[C@H](O)CCl

C1: at (2.727, 1.100, -0.240)
C2: at (1.646, 0.246, -0.822)
O3: at (1.743, -0.421, -1.826)
O4: at (0.516, 0.312, -0.097)
C5: at (-0.542, -0.538, -0.568)
O6: at (-0.990, -0.138, -1.820)
C7: at (-1.714, -0.388, 0.382)
O8: at (-2.274, 0.902, 0.294)
C9: at (-1.340, -0.573, 1.836)
Cl10: at (-0.736, -2.225, 2.127)
H11: at (2.412, 2.142, -0.272)
H12: at (3.637, 0.970, -0.813)
H13: at (2.888, 0.833, 0.801)
H14: at (-0.162, -1.558, -0.582)
H15: at (-0.278, -0.329, -2.440)
H16: at (-2.442, -1.154, 0.096)
H17: at (-2.314, 1.127, -0.641)
H18: at (-2.217, -0.429, 2.458)
H19: at (-0.559, 0.123, 2.125)

Bonds of each atom but hydrogen, with their lengths:
C1: C2 1.496, H11 1.089, H12 1.083, H13 1.087
C2: C1 1.496, O3 1.209, O4 1.344
O3: C2 1.209
O4: C2 1.344, C5 1.437
C5: O4 1.437, O6 1.389, C7 1.516, H14 1.089
O6: C5 1.389, H15 0.963
C7: C5 1.516, O8 1.409, C9 1.513, H16 1.095
O8: C7 1.409, H17 0.963
C9: C7 1.513, Cl10 1.783, H18 1.085, H19 1.085
Cl10: C9 1.783

Angles: C1–C2–O3 125°, C1–C2–O4 112°, O3–C2–O4 123°, C2–O4–C5 114°, O4–C5–O6 111°, O4–C5–C7 108°, O6–C5–C7 107°, C5–C7–O8 111°, C5–C7–C9 114°, O8–C7–C9 106°, C7–C9–Cl10 111°

C5 [C@H]: H14, O6, C7 anticlockwise seen from O4
C7 [C@H]: H16, O8, C9 anticlockwise seen from C5

O=C(CS)c1ccncc1

O1: at (0.473, -0.747, 2.277)
C2: at (-0.107, -0.102, 1.430)
C3: at (-1.342, 0.685, 1.798)
S4: at (-2.840, -0.234, 1.340)
C5: at (0.386, -0.081, 0.016)
C6: at (1.623, -0.657, -0.264)
C7: at (2.095, -0.624, -1.568)
N8: at (1.425, -0.073, -2.586)
C9: at (0.239, 0.469, -2.308)
C10: at (-0.320, 0.497, -1.035)
H11: at (-1.400, 1.630, 1.261)
H12: at (-1.327, 0.874, 2.866)
H13: at (-2.571, -1.308, 2.092)
H14: at (2.193, -1.115, 0.530)
H15: at (3.055, -1.057, -1.813)
H16: at (-0.294, 0.904, -3.145)
H17: at (-1.294, 0.941, -0.890)

Bonds of each atom but hydrogen, with their lengths:
O1: C2 1.212
C2: O1 1.212, C3 1.510, C5 1.498
C3: C2 1.510, S4 1.816, H11 1.088, H12 1.085
S4: C3 1.816, H13 1.338
C5: C2 1.498, C6 1.393, C10 1.392
C6: C5 1.393, C7 1.387, H14 1.079
C7: C6 1.387, N8 1.337, H15 1.081
N8: C7 1.337, C9 1.333
C9: N8 1.333, C10 1.391, H16 1.083
C10: C5 1.392, C9 1.391, H17 1.080

Angles: O1–C2–C3 120°, O1–C2–C5 121°, C3–C2–C5 119°, C2–C3–S4 110°, C2–C5–C6 118°, C2–C5–C10 123°, C6–C5–C10 118°, C5–C6–C7 119°, C6–C7–N8 124°, C7–N8–C9 117°, N8–C9–C10 124°, C5–C10–C9 119°